Distorted molecules, calculated positions (Å), displacements from the relaxed shape (Å), forces (eV/Å, ±0.009) and work on the way back, half of force times distance (eV). Atoms in the order of the SMILES, hydrogens last

N#C[C@@H]1CC[C@H](c2ccco2)CC1

atom x y z dx dy dz Fx Fy Fz work
N1 -0.551 3.877 -0.515 -0.160 0.067 -0.077 6.918 -5.545 0.760 0.768
C2 0.434 3.081 -0.370 -0.035 -0.003 -0.201 -5.033 3.974 1.125 0.031
C3 1.625 2.022 0.194 0.084 -0.118 0.025 -0.109 6.806 -0.207 0.409
C4 1.892 1.243 -0.992 0.121 0.084 -0.004 -3.182 -7.094 3.692 0.498
C5 0.592 0.264 -1.185 0.009 0.039 -0.006 -0.114 -0.176 -1.665 -0.001
C6 0.327 -0.507 0.124 0.060 0.031 0.012 -0.958 -2.768 -3.335 0.092
C7 -0.780 -1.611 -0.098 0.086 -0.128 -0.029 -1.846 7.861 -0.214 0.579
C8 -1.108 -2.840 0.066 -0.130 -0.009 0.036 2.764 -3.808 0.282 0.157
C9 -2.403 -3.224 -0.282 -0.060 -0.074 -0.016 0.965 7.296 0.300 0.301
C10 -2.943 -1.938 -0.456 0.011 0.032 0.065 -4.073 -1.963 -2.216 0.126
O11 -2.108 -0.920 -0.425 -0.037 0.019 -0.018 2.108 -1.434 0.485 0.057
C12 0.109 0.435 1.174 0.099 -0.012 -0.084 -3.196 2.340 6.615 0.450
C13 1.343 1.479 1.557 0.147 0.097 0.099 -1.172 -6.389 -5.442 0.665
H14 2.516 2.698 0.304 0.072 -0.035 -0.023 -0.782 -0.005 -0.110 0.027
H15 1.914 1.759 -1.804 -0.064 0.049 0.102 0.969 3.315 -4.749 0.192
H16 2.709 0.560 -0.798 0.045 -0.016 -0.049 0.532 0.052 -0.408 -0.022
H17 -0.356 0.815 -1.559 -0.059 0.016 -0.084 1.550 -0.396 1.134 0.097
H18 0.717 -0.468 -2.033 -0.075 0.014 -0.051 0.451 0.613 0.827 0.034
H19 1.130 -1.186 0.326 -0.007 -0.035 -0.048 1.269 0.033 0.263 0.011
H20 -0.279 -3.458 0.278 -0.094 0.055 -0.004 0.462 -1.223 0.423 0.056
H21 -2.737 -4.138 -0.209 0.067 -0.016 0.077 -2.240 -4.189 0.094 0.038
H22 -4.023 -1.741 -0.886 -0.065 -0.042 -0.098 2.368 -0.067 1.224 0.136
H23 -0.917 1.070 1.076 -0.030 0.042 0.046 2.474 -1.324 -0.299 0.072
H24 -0.137 -0.152 2.185 0.053 -0.049 0.007 0.592 1.053 -1.915 0.017
H25 2.184 0.724 1.627 0.107 -0.079 -0.117 -0.531 1.249 1.212 0.149
H26 1.027 2.102 2.291 0.031 0.013 0.029 -0.181 1.784 2.126 -0.040

Sum of the work: 4.899 eV. Energy above the relaxed shape: 5.191 eV

NCCO[SiH2]Cc1ccccc1

atom x y z dx dy dz Fx Fy Fz work
N1 -0.582 -2.054 -0.217 0.009 -0.004 0.004 0.468 0.923 0.063 0.000
C2 0.566 -2.646 0.488 0.020 -0.006 0.012 -1.504 0.840 -0.993 0.024
C3 1.797 -2.117 -0.126 -0.037 -0.004 -0.017 1.377 -0.243 0.368 0.028
O4 1.933 -0.740 0.173 -0.003 -0.020 0.019 -0.134 0.301 -0.275 0.005
Si5 2.105 0.413 -0.974 -0.029 -0.026 0.006 0.738 0.099 -0.190 0.013
C6 1.267 1.944 -0.359 0.006 -0.022 -0.012 -0.173 0.218 1.139 0.010
C7 -0.170 1.643 -0.007 0.000 -0.021 -0.003 0.798 0.502 0.437 0.006
C8 -1.147 1.670 -0.968 0.007 0.029 0.027 -1.021 -0.447 -1.754 0.034
C9 -2.473 1.330 -0.686 -0.005 0.024 0.003 0.130 -0.539 0.783 0.006
C10 -2.792 0.945 0.632 0.030 -0.041 0.014 -1.809 0.580 -1.048 0.046
C11 -1.839 0.990 1.609 0.011 -0.013 -0.004 0.235 -0.109 1.228 0.000
C12 -0.540 1.346 1.293 -0.004 0.010 -0.009 0.709 -0.332 0.938 0.007
H13 -0.643 -1.059 0.034 0.019 0.008 0.023 0.021 -0.554 -0.189 0.004
H14 -1.447 -2.452 0.079 0.006 0.024 -0.011 -0.499 -0.352 0.252 0.007
H15 0.542 -2.465 1.535 -0.012 -0.017 -0.021 0.211 0.311 1.058 0.015
H16 0.517 -3.689 0.349 -0.006 0.032 0.019 0.067 -1.386 -0.250 0.025
H17 2.647 -2.640 0.319 -0.044 -0.027 -0.028 0.151 0.064 -0.054 0.003
H18 1.831 -2.303 -1.199 -0.011 -0.001 -0.013 -0.248 0.045 -0.101 -0.002
H19 3.562 0.723 -1.191 -0.005 -0.016 0.008 -0.385 -0.142 0.005 -0.002
H20 1.509 -0.005 -2.266 -0.033 0.000 -0.006 0.020 -0.075 0.121 0.001
H21 1.302 2.730 -1.101 -0.021 -0.010 0.015 0.133 0.177 -0.284 0.004
H22 1.788 2.326 0.551 -0.007 -0.011 0.022 -0.238 -0.297 -0.653 0.005
H23 -0.874 1.841 -2.019 0.013 -0.042 -0.004 -0.072 0.158 0.521 0.005
H24 -3.242 1.274 -1.456 -0.027 -0.020 0.015 0.324 0.192 0.126 0.005
H25 -3.851 0.749 0.892 -0.007 0.022 0.034 0.833 -0.096 -0.219 0.008
H26 -2.093 0.763 2.653 0.021 0.008 0.022 0.103 0.063 -0.564 0.005
H27 0.208 1.331 2.097 -0.010 -0.005 0.018 -0.235 0.097 -0.465 0.003

Sum of the work: 0.265 eV. Energy above the relaxed shape: 0.262 eV

CCC[C@H](Br)CC

atom x y z dx dy dz Fx Fy Fz work
C1 0.906 0.431 3.090 0.008 0.018 0.055 -1.747 -0.840 -2.398 0.080
C2 0.371 0.944 1.686 -0.025 0.019 -0.006 1.327 0.502 0.450 0.013
C3 0.131 -0.252 0.737 -0.024 -0.043 0.028 -0.426 2.651 -0.222 0.055
C4 -0.268 0.166 -0.669 0.018 -0.059 0.007 0.554 5.127 3.008 0.136
Br5 -2.053 1.055 -0.579 -0.001 -0.033 -0.020 -0.068 -0.105 0.108 -0.001
C6 -0.295 -0.828 -1.606 0.056 0.096 0.059 -1.445 -7.565 -4.622 0.540
C7 -0.551 -0.531 -3.087 0.103 -0.021 0.008 -2.989 4.350 2.206 0.191
H8 1.780 -0.150 2.903 -0.046 -0.003 -0.018 1.000 -0.073 0.257 0.025
H9 1.015 1.255 3.723 -0.069 0.023 -0.003 0.598 1.001 1.082 0.011
H10 0.182 -0.272 3.525 0.018 -0.022 0.030 0.020 0.344 -0.096 0.005
H11 1.191 1.656 1.199 0.068 0.036 -0.066 -1.712 -1.398 0.994 0.116
H12 -0.529 1.547 1.895 -0.001 0.061 0.063 0.340 -0.302 -0.501 0.025
H13 1.041 -0.762 0.691 -0.046 0.009 0.113 1.568 -1.004 -0.329 0.059
H14 -0.596 -0.923 1.083 -0.016 -0.013 -0.030 -1.108 -0.900 0.810 -0.003
H15 0.335 1.070 -0.983 -0.023 0.051 0.070 -0.333 -1.117 0.226 0.017
H16 0.638 -1.416 -1.669 0.011 0.000 -0.042 0.117 0.366 0.764 0.015
H17 -1.101 -1.722 -1.368 -0.017 -0.071 -0.058 1.756 2.217 -0.043 0.092
H18 0.128 0.185 -3.506 0.048 -0.028 -0.054 0.472 0.441 -0.070 -0.007
H19 -1.618 -0.054 -3.154 0.022 0.003 0.018 1.859 -0.418 0.086 -0.021
H20 -0.656 -1.289 -3.737 -0.033 0.085 0.020 0.217 -3.280 -1.706 0.160

Sum of the work: 1.510 eV. Energy above the relaxed shape: 1.500 eV